Calculated enthalpies of isomers (isolated molecules, 298.15 K)

**C5H9NO4S (±2 kJ/mol)**

isomer,relative enthalpy (kJ/mol)
COC(=O)[C@H](C[S@](C)=O)N=O,380
COC(=O)C[C@H](N=O)[S@](C)=O,374
CC(=O)[C@H](CS(C)(=O)=O)N=O,341
C[S@](=O)COC(=N)CC(=O)O,152
CSCOC(=O)NCC(=O)O,0

**C11H22N2O3S (±1.1 kJ/mol)**

isomer,relative enthalpy (kJ/mol)
CO[C@]1(NCC(=O)O)CCSCC[C@@H](CN)C1,7
CO[C@]1(NCC(=O)O)CCSCC[C@H](CN)C1,0

**C11H10ClFO2 (±1 kJ/mol)**

isomer,relative enthalpy (kJ/mol)
O=C(/C=C(/O)CCl)Cc1ccc(F)cc1,28
O=C(/C=C(\O)CCl)Cc1ccc(F)cc1,0

**C11H12O3 (±3 kJ/mol)**

isomer,relative enthalpy (kJ/mol)
C=CCC(=O)O[C@H](C=C)c1ccco1,136
C=CCOC(=O)COc1ccccc1,61
COC(=O)[C@H]1O[C@@H]1c1ccc(C)cc1,55
CC(=O)O[C@H]1O[C@@H]1Cc1ccccc1,37
CC(=O)O[C@H]1O[C@@H]1c1ccc(C)cc1,26
C=C[C@H](OC(C)=O)Oc1ccccc1,19
O=C(O)C[C@H]1O[C@@H]1Cc1ccccc1,8
Cc1ccc([C@H]2O[C@H]2CC(=O)O)cc1,0

**C13H24N2O (±1.1 kJ/mol)**

isomer,relative enthalpy (kJ/mol)
CN(C)[C@H]1CCCC[C@]2(C(N)=O)CC[C@H]2C1,23
CN(C)[C@H]1CCCC[C@@]2(C(N)=O)CC[C@@H]2C1,21
CN(C)[C@H]1CCCC[C@@]2(C(N)=O)CC[C@H]2C1,12
CN(C)[C@H]1CCCC[C@]2(C(N)=O)CC[C@@H]2C1,0

**C12H12N6O2 (±1.3 kJ/mol)**

isomer,relative enthalpy (kJ/mol)
NNc1c(/C=N\c2ccnnc2)ccc(N)c1C(=O)O,27
NNc1c(/C=N/c2ccnnc2)ccc(N)c1C(=O)O,0